# Isomers (calculated, gas phase, 298.15 K)

## C4H4ClN (±0.007 eV)

isomer: relative enthalpy (eV)
N#C[C@@H]1C[C@H]1Cl: 0.000
N#C[C@@H]1C[C@@H]1Cl: 0.050

## C6H11BO4S (±0.02 eV)

C[S@@](=O)[C@H]1CC[C@@H](B(O)O)C1=O: 0.000
CS(=O)(=O)[C@@H]1C[C@H]1/C=C\B(O)O: 1.112